**Electron affinities of radicals, calculated (gas phase, 298.15 K, ±2 kJ/mol)**

radical	anion	electron affinity (kJ/mol)
COC(=O)O[CH]C(C)=O	COC(=O)O[CH-]C(C)=O	182.4
[CH2]C(=O)COC(=O)OC	[CH2-]C(=O)COC(=O)OC	206.7
COC(=O)OC[CH]C(C)=O	COC(=O)OC[CH-]C(C)=O	218.0
[CH2]C(=O)CCOC(=O)OC	[CH2-]C(=O)CCOC(=O)OC	202.9
COC(=O)OCCC[O]	COC(=O)OCCC[O-]	204.9
COC(=O)OCC[NH]	COC(=O)OCC[NH-]	103.5